# Conformers (computed, gas phase, atoms numbered as in the SMILES, hydrogens last, ±0.4 kJ/mol)

## C=C[C@H](CC(=O)O)S/C=C/[N+](=O)[O-]

conformer,shape,ΔE (kJ/mol)
1,C1-C2-C3-C4 -120°; C2-C3-C4-C5 72°; C3-C4-C5-O6 26°; C4-C5-O7-H20 -177°; C2-C3-S8-C9 -59°,0.00
2,C1-C2-C3-C4 11°; C2-C3-C4-C5 68°; C3-C4-C5-O6 35°; C4-C5-O7-H20 -177°; C2-C3-S8-C9 60°,0.56
3,C1-C2-C3-C4 -124°; C2-C3-C4-C5 60°; C3-C4-C5-O6 -124°; C4-C5-O7-H20 -180°; C2-C3-S8-C9 -60°,2.32
4,C1-C2-C3-C4 8°; C2-C3-C4-C5 178°; C3-C4-C5-O6 135°; C4-C5-O7-H20 -180°; C2-C3-S8-C9 59°,3.10
5,C1-C2-C3-C4 9°; C2-C3-C4-C5 170°; C3-C4-C5-O6 -23°; C4-C5-O7-H20 177°; C2-C3-S8-C9 -137°,4.18

## C=C[C@H](CC(=O)O)S/C=C\[N+](=O)[O-]

conformer,shape,ΔE (kJ/mol)
1,C1-C2-C3-C4 -119°; C2-C3-C4-C5 72°; C3-C4-C5-O6 27°; C4-C5-O7-H20 -177°; C2-C3-S8-C9 -60°,0.00
2,C1-C2-C3-C4 8°; C2-C3-C4-C5 169°; C3-C4-C5-O6 -30°; C4-C5-O7-H20 178°; C2-C3-S8-C9 57°,2.02
3,C1-C2-C3-C4 -120°; C2-C3-C4-C5 168°; C3-C4-C5-O6 -23°; C4-C5-O7-H20 177°; C2-C3-S8-C9 -145°,4.80

## CO[C@](O)(CCl)COC(F)(F)F

conformer,shape,ΔE (kJ/mol)
1,C1-O2-C3-O4 61°; O2-C3-O4-H16 68°; O2-C3-C5-Cl6 -56°; O2-C3-C7-O8 -73°; C3-C7-O8-C9 173°; hydrogen bond O4-H···O8 2.17 Å,0.00
2,C1-O2-C3-O4 -45°; O2-C3-O4-H16 -72°; O2-C3-C5-Cl6 72°; O2-C3-C7-O8 71°; C3-C7-O8-C9 -82°,8.29
3,C1-O2-C3-O4 -64°; O2-C3-O4-H16 -59°; O2-C3-C5-Cl6 -65°; O2-C3-C7-O8 168°; C3-C7-O8-C9 179°,8.44
4,C1-O2-C3-O4 65°; O2-C3-O4-H16 60°; O2-C3-C5-Cl6 -53°; O2-C3-C7-O8 174°; C3-C7-O8-C9 80°,9.12
5,C1-O2-C3-O4 -52°; O2-C3-O4-H16 -76°; O2-C3-C5-Cl6 71°; O2-C3-C7-O8 163°; C3-C7-O8-C9 83°,10.69

## CON1C[C@H](Cl)CC1=O

conformer,shape,ΔE (kJ/mol)
1,C1-O2-N3-C4 -131°,0.00
2,C1-O2-N3-C4 128°,0.20
3,C1-O2-N3-C4 92°,4.37
4,C1-O2-N3-C4 -99°,6.37

## C=CN[C@H](C=C)c1ccc(OC)cc1

conformer,shape,ΔE (kJ/mol)
1,C1-C2-N3-C4 18°; C2-N3-C4-C5 -84°; N3-C4-C5-C6 -6°; N3-C4-C7-C8 -102°; C9-C10-O11-C12 0°,0.00
2,C1-C2-N3-C4 18°; C2-N3-C4-C5 -84°; N3-C4-C5-C6 -5°; N3-C4-C7-C8 -103°; C9-C10-O11-C12 179°,0.12
3,C1-C2-N3-C4 -16°; C2-N3-C4-C5 -162°; N3-C4-C5-C6 118°; N3-C4-C7-C8 25°; C9-C10-O11-C12 0°,0.49
4,C1-C2-N3-C4 9°; C2-N3-C4-C5 -170°; N3-C4-C5-C6 -122°; N3-C4-C7-C8 -151°; C9-C10-O11-C12 -180°,2.67
5,C1-C2-N3-C4 9°; C2-N3-C4-C5 -170°; N3-C4-C5-C6 -124°; N3-C4-C7-C8 34°; C9-C10-O11-C12 -179°,2.77

## C#CC/C(CC(C)(C)C)=N/C

conformer,shape,ΔE (kJ/mol)
1,C2-C3-C4-C5 -58°; C3-C4-C5-C6 -90°; C4-C5-C6-C7 177°,0.00
2,C2-C3-C4-C5 -63°; C3-C4-C5-C6 -91°; C4-C5-C6-C7 58°,0.05
3,C2-C3-C4-C5 -55°; C3-C4-C5-C6 -90°; C4-C5-C6-C7 59°,0.06